# Computed proton affinities (isolated molecules, 298.15 K, machine-learned potential, ±0.4 kcal/mol)

## C1CC2NNCC2CN1

ion formed          atom  proton affinity (kcal/mol)
C1CC2NNCC2C[NH2+]1  N     232.8
C1CC2[NH2+]NCC2CN1  N     227.7
C1CC2N[NH2+]CC2CN1  N     225.1

## COCN=CCS

ion formed    atom  proton affinity (kcal/mol)
COC[NH+]=CCS  N     223.2
C[OH+]CN=CCS  O     194.4

## CBN

ion formed  atom  proton affinity (kcal/mol)
CB[NH3+]    N     190.2

## CSc1cnno1

ion formed     atom  proton affinity (kcal/mol)
CSc1c[nH+]no1  N     197.9
C[SH+]c1cnno1  S     178.0

## N#CC=C[SiH3]

ion formed        atom  proton affinity (kcal/mol)
[NH+]#CC=C[SiH3]  N     189.7

## C=Cc1ccc(N)cn1

ion formed           atom  proton affinity (kcal/mol)
C=Cc1ccc(N)c[nH+]1   N     230.3
C=Cc1ccc([NH3+])cn1  N     205.8